**Reaction thermochemistry (calculated, gas phase, 298.15 K, ±0.019 to 0.05 eV)**

{"reaction": "O=C(Nc1n[nH]c(CC(F)F)n1)OCCCO + C → CCCO + COC(=O)Nc1n[nH]c(CC(F)F)n1", "type": "exchange of groups with methane", "heat_of_reaction_ev": 0.508}
{"reaction": "O=C(Nc1n[nH]c(CC(F)F)n1)OCCCO → C=CCOC(=O)Nc1n[nH]c(CC(F)F)n1 + O", "type": "loss of water", "heat_of_reaction_ev": 0.691}
{"reaction": "COc1ccccc1CN + ClCl → COc1ccccc1C(N)Cl + Cl", "type": "chlorination of a saturated carbon", "heat_of_reaction_ev": -1.454}
{"reaction": "COc1ccccc1CN + ClCl → COc1c(Cl)cccc1CN + Cl", "type": "chlorination of the aromatic ring", "heat_of_reaction_ev": -1.129}
{"reaction": "FC(F)(F)c1ccc(CC=Cc2ccco2)cc1 + Cl → FC(F)(F)c1ccc(CCC(Cl)c2ccco2)cc1", "type": "addition of hydrogen chloride to the C=C bond", "heat_of_reaction_ev": -0.481}
{"reaction": "FC(F)(F)c1ccc(CC=Cc2ccco2)cc1 + C=CC=C → FC(F)(F)c1ccc(CC2CC=CCC2c2ccco2)cc1", "type": "Diels-Alder reaction with 1,3-butadiene", "heat_of_reaction_ev": -1.622}
{"reaction": "CC(=O)C1(C#N)CCN1 + NO → CC(=NO)C1(C#N)CCN1 + O", "type": "oxime formation", "heat_of_reaction_ev": -0.469}
{"reaction": "CC(=O)C1(C#N)CCN1 + C → CC1(C#N)CCN1 + CC=O", "type": "exchange of groups with methane", "heat_of_reaction_ev": 0.287}
{"reaction": "O=C(OCCCO)c1cnsc1 → O=CCCOC(=O)c1cnsc1 + [H][H]", "type": "loss of hydrogen from the alcohol", "heat_of_reaction_ev": 0.879}
{"reaction": "O=C(OCCCO)c1cnsc1 + ClCl → O=C(OCCCO)c1csnc1Cl + Cl", "type": "chlorination of the aromatic ring", "heat_of_reaction_ev": -1.019}
{"reaction": "C=C(C)C(N)C(=O)NC + C → C=C(C)CN + CNC(C)=O", "type": "exchange of groups with methane", "heat_of_reaction_ev": 0.283}
{"reaction": "C=C(C)C(N)C(=O)NC + C=CC=C → CNC(=O)C(N)C1(C)CC=CCC1", "type": "Diels-Alder reaction with 1,3-butadiene", "heat_of_reaction_ev": -1.601}
{"reaction": "C=C(CN)COC=CC#N + C=CC=C → C=C(CN)COC1CC=CCC1C#N", "type": "Diels-Alder reaction with 1,3-butadiene", "heat_of_reaction_ev": -1.586}
{"reaction": "C=C(CN)COC=CC#N + O → C=C(CN)COCC(O)C#N", "type": "addition of water to the C=C bond", "heat_of_reaction_ev": -0.147}
{"reaction": "CCC=CC(C)C + O → CCC(O)CC(C)C", "type": "addition of water to the C=C bond", "heat_of_reaction_ev": -0.434}
{"reaction": "CCC=CC(C)C + C=CC=C → CCC1CC=CCC1C(C)C", "type": "Diels-Alder reaction with 1,3-butadiene", "heat_of_reaction_ev": -1.556}
{"reaction": "CC(C)(C)CCF + C → CCC(C)(C)C + CF", "type": "exchange of groups with methane", "heat_of_reaction_ev": 0.237}
{"reaction": "CC(C)(C)CCF + ClCl → CC(C)(CCl)CCF + Cl", "type": "chlorination of a saturated carbon", "heat_of_reaction_ev": -1.277}
{"reaction": "O=[N+]([O-])C1CC1 + ClCl → O=[N+]([O-])C1(Cl)CC1 + Cl", "type": "chlorination of a saturated carbon", "heat_of_reaction_ev": -0.844}
{"reaction": "O=[N+]([O-])C1CC1 + [H][H] → CCC[N+](=O)[O-]", "type": "opening of the three-membered ring with hydrogen", "heat_of_reaction_ev": -1.577}
{"reaction": "CCNS(=O)(=O)c1cccc(F)c1 + O[N+](=O)[O-] → CCNS(=O)(=O)c1cc(F)cc([N+](=O)[O-])c1 + O", "type": "nitration of the aromatic ring with nitric acid", "heat_of_reaction_ev": -1.181}
{"reaction": "CCNS(=O)(=O)c1cccc(F)c1 + ClCl → CCNS(=O)(=O)c1cc(F)ccc1Cl + Cl", "type": "chlorination of the aromatic ring", "heat_of_reaction_ev": -1.135}
{"reaction": "CCC(Br)OC(C)=O + C → CC + CC(=O)OC(C)Br", "type": "exchange of groups with methane", "heat_of_reaction_ev": 0.125}
{"reaction": "CCC(Br)OC(C)=O + C → CC(=O)OCBr + CCC", "type": "exchange of groups with methane", "heat_of_reaction_ev": 0.433}